Distorted molecules, calculated positions (Å) and forces (eV/Å, ±0.009). Atoms in the order of the SMILES, hydrogens last

## CP(C)[C@H](CC=O)CC(F)(F)F

Energy above the relaxed shape: 1.251 eV

atom x y z Fx Fy Fz
C1 1.503 2.253 0.116 1.758 0.841 1.375
P2 1.494 0.583 -0.588 0.356 0.692 -1.412
C3 0.454 1.014 -2.061 2.585 -1.937 -3.137
C4 0.320 -0.214 0.545 0.421 -2.016 -1.613
C5 0.627 -1.686 0.552 -0.339 -3.083 1.372
C6 0.234 -2.533 -0.620 -0.359 1.740 -1.703
O7 -0.187 -2.045 -1.672 0.339 -0.947 1.302
C8 -1.099 0.132 0.399 -1.094 -0.814 -1.766
C9 -2.071 -0.345 1.377 0.655 -0.445 4.882
F10 -2.279 -1.658 1.435 -0.119 -0.411 -1.148
F11 -1.635 -0.106 2.711 0.421 0.224 -1.231
F12 -3.223 0.259 1.375 -1.109 0.467 -1.143
H13 0.514 2.630 0.370 -0.031 0.277 -0.305
H14 2.093 2.244 1.085 -0.683 -0.142 -0.887
H15 2.108 2.957 -0.515 -0.941 -0.578 0.292
H16 -0.364 1.590 -1.797 -1.843 0.955 0.464
H17 1.095 1.698 -2.807 -1.210 -1.654 1.636
H18 0.148 0.009 -2.630 0.573 2.439 1.214
H19 0.654 0.044 1.468 0.910 1.368 2.885
H20 0.146 -2.239 1.439 0.433 0.905 -0.951
H21 1.698 -1.958 0.712 -0.455 0.676 -0.125
H22 0.399 -3.607 -0.542 -0.020 -0.319 0.133
H23 -1.499 -0.251 -0.543 0.188 0.099 -0.221
H24 -1.175 1.174 0.349 -0.433 1.664 0.088

## CC(=O)C[C@H]1C[C@@H]1/C=C\OC(C)=O

Energy above the relaxed shape: 11.767 eV

atom x y z Fx Fy Fz
C1 1.752 -1.518 -0.606 -5.057 -1.753 0.560
C2 1.893 -0.082 -0.482 4.588 -3.416 4.915
O3 2.629 0.285 0.440 -0.370 0.114 0.658
C4 1.515 0.883 -1.352 -0.616 3.533 -6.107
C5 0.100 1.319 -0.993 2.201 2.011 -1.587
C6 -0.870 1.832 -2.063 0.957 0.917 -0.641
C7 -0.896 0.430 -1.415 -7.667 -0.109 -2.031
C8 -2.379 0.276 -0.621 0.404 4.561 -15.075
C9 -2.190 -0.156 0.439 -2.881 -4.930 19.904
O10 -1.079 -0.419 1.326 -1.152 3.973 -26.188
C11 -0.791 -0.545 2.346 -2.106 -7.418 27.860
C12 0.450 -1.264 3.005 -0.318 7.773 -9.158
O13 -1.887 -0.781 3.293 4.052 2.081 -3.150
H14 2.121 -1.871 -1.519 0.427 -0.467 -1.574
H15 2.163 -2.139 0.195 -0.081 0.678 0.027
H16 0.509 -1.710 -0.643 3.180 0.108 -0.013
H17 2.364 1.583 -1.235 -1.184 0.637 -0.118
H18 1.656 0.550 -2.491 -0.946 0.436 2.204
H19 0.032 1.890 -0.122 -0.183 0.120 1.616
H20 -0.432 1.858 -3.055 -0.069 -0.181 0.046
H21 -1.597 2.687 -1.968 0.793 -1.365 0.782
H22 -0.871 -0.208 -2.299 0.813 -0.608 0.942
H23 -3.529 0.430 -1.046 3.670 -0.282 0.932
H24 -2.955 -0.207 1.324 0.379 -0.319 -2.153
H25 0.477 -2.094 2.559 0.163 -6.898 -2.852
H26 0.349 -1.193 3.904 -0.965 0.455 9.913
H27 1.196 -0.664 2.556 1.970 0.347 0.291

## O=COCCC1CCC1

Energy above the relaxed shape: 0.378 eV

atom x y z Fx Fy Fz
O1 3.656 -1.262 -1.340 0.267 0.086 0.267
C2 3.446 -0.751 -0.274 -1.621 0.400 -0.485
O3 2.342 0.012 -0.003 1.172 -0.725 0.249
C4 1.446 0.200 -1.110 -1.232 0.026 1.895
C5 0.278 1.051 -0.561 0.292 -1.975 -0.609
C6 -0.529 0.281 0.477 0.449 0.805 -0.046
C7 -1.290 -0.987 0.045 -2.072 3.396 -0.689
C8 -2.412 -0.498 1.030 -1.252 -0.107 -2.016
C9 -1.865 0.940 0.949 0.788 -1.571 -1.318
H10 4.041 -0.855 0.623 0.272 0.048 0.212
H11 1.102 -0.763 -1.464 -0.055 -0.206 -0.133
H12 1.984 0.691 -1.850 0.771 0.846 -1.562
H13 0.669 1.955 -0.165 0.270 0.906 0.350
H14 -0.366 1.260 -1.411 -0.156 0.255 -0.108
H15 0.091 0.050 1.342 0.063 0.010 0.057
H16 -1.637 -0.887 -1.017 0.244 -0.105 0.848
H17 -0.881 -1.905 0.190 1.291 -2.604 0.486
H18 -2.349 -0.955 1.975 0.375 -0.390 1.302
H19 -3.444 -0.662 0.669 0.415 0.160 0.202
H20 -1.860 1.555 1.801 0.019 0.684 1.125
H21 -2.274 1.477 0.099 -0.302 0.061 -0.023

## C=C(CO/C=C\F)[N+](=O)[O-]

Energy above the relaxed shape: 1.309 eV

atom x y z Fx Fy Fz
C1 0.401 0.500 -1.589 -2.377 -3.943 5.190
C2 0.964 -0.338 -0.666 -0.251 0.469 0.570
C3 0.306 -1.065 0.536 -0.090 -2.491 -2.301
O4 -1.083 -0.822 0.483 0.467 0.741 1.166
C5 -1.395 0.321 1.183 -4.507 -0.491 -5.076
C6 -2.460 1.047 0.734 2.162 -3.692 -1.802
F7 -3.139 0.755 -0.434 0.909 0.214 1.512
N8 2.413 -0.485 -0.635 3.192 -0.917 1.966
O9 2.929 -1.274 0.319 -2.108 2.511 -3.314
O10 3.132 0.191 -1.393 -1.283 -1.230 0.974
H11 -0.681 0.593 -1.484 0.424 0.274 -0.511
H12 1.008 0.934 -2.221 2.544 2.314 -3.376
H13 0.406 -2.214 0.395 0.076 1.962 0.144
H14 0.748 -0.848 1.495 0.226 0.446 0.176
H15 -0.914 0.612 2.005 2.062 0.772 3.143
H16 -2.758 1.867 1.216 -1.447 3.059 1.542

## COC/C=C/C=C\S(C)(=O)=O

Energy above the relaxed shape: 7.719 eV

atom x y z Fx Fy Fz
C1 -0.463 -1.337 2.728 1.864 0.303 -0.300
O2 0.531 -0.313 2.641 1.307 -2.140 0.075
C3 0.061 0.936 2.640 5.140 2.254 -0.564
C4 -0.385 1.445 1.402 -0.473 -0.641 -6.450
C5 -0.265 0.678 0.210 -2.958 6.503 0.197
C6 -0.801 1.225 -1.186 3.382 -3.288 8.933
C7 -0.719 0.578 -2.241 -1.044 -2.067 -6.411
S8 -0.119 -1.061 -2.404 5.909 12.442 -27.051
C9 1.790 -0.727 -2.611 -8.985 15.986 1.808
O10 -0.273 -1.818 -1.432 -3.782 -14.120 18.575
O11 -0.407 -1.530 -3.994 0.043 1.809 6.616
H12 -1.078 -1.227 1.850 -0.842 -0.389 0.151
H13 -0.903 -1.234 3.701 -0.935 -0.188 0.224
H14 0.133 -2.256 2.689 -0.522 0.089 -0.053
H15 0.909 1.655 3.008 -1.002 -1.173 -0.556
H16 -0.637 1.129 3.286 -4.263 0.571 4.269
H17 -0.783 2.489 1.330 0.264 -1.094 0.170
H18 0.110 -0.231 0.122 1.728 -3.843 0.579
H19 -1.180 2.080 -0.975 -2.580 5.815 0.067
H20 -1.117 1.070 -3.143 0.414 -0.927 0.055
H21 2.137 -1.487 -2.798 6.557 -14.072 -2.806
H22 1.994 0.060 -3.511 -0.775 -1.826 2.455
H23 1.811 -0.282 -1.621 1.553 -0.006 0.018

## O=CN(Cc1ccncc1)Cc1ccc(F)cc1

Energy above the relaxed shape: 1.107 eV

atom x y z Fx Fy Fz
O1 -1.382 0.424 -3.589 -0.009 0.028 0.057
C2 -1.088 1.087 -2.614 0.035 0.032 -0.070
N3 -0.576 0.594 -1.457 0.381 0.055 0.317
C4 -0.363 -0.834 -1.307 0.016 -0.019 -0.004
C5 -1.307 -1.435 -0.300 0.013 0.009 -0.009
C6 -0.841 -2.080 0.838 -0.002 -0.018 0.027
C7 -1.761 -2.600 1.745 0.021 -0.002 -0.006
N8 -3.082 -2.515 1.590 -0.001 -0.007 0.015
C9 -3.520 -1.894 0.490 -0.004 0.025 -0.053
C10 -2.686 -1.343 -0.473 -0.005 -0.027 0.042
C11 -0.358 1.444 -0.302 0.687 -0.450 1.468
C12 1.082 1.307 0.380 -2.541 3.892 -13.996
C13 1.294 0.975 1.539 0.998 -2.618 9.084
C14 2.592 0.880 2.031 1.384 -0.044 0.299
C15 3.639 1.163 1.177 -0.382 -0.314 1.045
F16 4.896 1.069 1.637 0.014 0.021 -0.067
C17 3.440 1.536 -0.142 -0.547 0.274 -1.002
C18 2.137 1.629 -0.613 0.192 -0.723 2.481
H19 -1.208 2.180 -2.583 0.003 -0.014 -0.004
H20 0.670 -1.013 -1.001 -0.023 0.012 -0.004
H21 -0.519 -1.272 -2.291 -0.002 -0.013 -0.008
H22 0.221 -2.177 1.023 -0.012 0.006 -0.001
H23 -1.418 -3.106 2.638 -0.001 0.002 -0.002
H24 -4.595 -1.838 0.374 0.002 -0.001 0.004
H25 -3.099 -0.856 -1.345 -0.011 0.010 -0.010
H26 -0.589 2.467 -0.603 0.298 -0.017 0.099
H27 -1.055 1.173 0.495 -0.286 0.008 -0.083
H28 0.460 0.746 2.189 0.028 -0.056 0.200
H29 2.795 0.588 3.051 0.042 0.011 -0.023
H30 4.290 1.747 -0.774 0.064 0.002 0.008
H31 1.961 1.909 -1.643 -0.358 -0.063 0.195